Reaction enthalpies from bond strengths (calculated, isolated molecules, 298.15 K, bond dissociation enthalpies in kcal/mol, from a machine-learned potential, ±0.5 kcal/mol)

CC(C)c1coc(Cl)n1 + ClCl -> Clc1coc(Cl)n1 + CC(C)Cl; broken C-C in CC(C)c1coc(Cl)n1 110.4, Cl-Cl in ClCl 57.8; formed C-Cl in Clc1coc(Cl)n1 100.0, C-Cl in CC(C)Cl 85.3; ΔH 168.2 - 185.3 = -17.1 kcal/mol

CC(C)c1coc(N(C)C)n1 + OO -> CC(C)O + CN(C)c1nc(O)co1; broken C-C in CC(C)c1coc(N(C)C)n1 109.2, O-O in OO 50.1; formed C-O in CC(C)O 95.4, C-O in CN(C)c1nc(O)co1 117.8; ΔH 159.3 - 213.2 = -53.9 kcal/mol